Enthalpies of isomers (calculated, isolated molecules, 298.15 K)

C19H26O (±0.9 kcal/mol)

isomer: ΔH relative to the lowest isomer listed (kcal/mol)
- CC(=O)c1ccccc1C[C@H]1CCC[C@H]2CCCC[C@@H]21: 0.0
- CC[C@H]1CCCC[C@@H]1C(=O)[C@@H]1CCc2ccccc2C1: 0.4

C17H29F4N2P (±0.3 kcal/mol)

- CP(C)[C@H]1C[C@H](C(F)F)[C@@H](NN)C[C@]23C[C@H]2CCCC[C@@]13C(F)F: 0.0
- CP(C)[C@H]1C[C@H](C(F)F)[C@@H](NN)C[C@@]23C[C@@H]2CCCC[C@]13C(F)F: 2.3
- CP(C)[C@H]1C[C@H](C(F)F)[C@H](NN)C[C@]23C[C@@H]2CCCC[C@]13C(F)F: 8.3
- CP(C)[C@H]1C[C@H](C(F)F)[C@H](NN)C[C@@]23C[C@H]2CCCC[C@]13C(F)F: 33.2

C13H13NO2S (±0.3 kcal/mol)

- CS(=O)(=O)/C=C/[C@H]1C[C@@H]1c1ccc(C#N)cc1: 0.0
- CS(=O)(=O)/C=C/[C@H]1C[C@H]1c1ccc(C#N)cc1: 0.2
- CS(=O)(=O)/C=C\[C@H]1C[C@@H]1c1ccc(C#N)cc1: 1.0
- CS(=O)(=O)/C=C\[C@H]1C[C@H]1c1ccc(C#N)cc1: 2.0

C7H8N2OS (±0.5 kcal/mol)

- CC(=O)Nc1cc(S)ccn1: 0.0
- CSc1cc(C(N)=O)ccn1: 3.7
- CC(=O)Nc1ccnc(S)c1: 3.9
- CSc1cnc(C(C)=O)cn1: 21.2

C5H5F3N2 (±0.2 kcal/mol)

- N#CC/N=C/CC(F)(F)F: 0.0
- N#CC/N=C\CC(F)(F)F: 2.8

C21H32O (±0.3 kcal/mol)

- C[C@H](C[C@@H](O)[C@H]1CC[C@H]2CCCCCC[C@@H]21)c1ccccc1: 0.0
- C[C@H](C[C@H](O)[C@H]1CC[C@@H]2CCCCCC[C@H]21)c1ccccc1: 1.2
- C[C@H](C[C@H](O)[C@@H]1CC[C@@H]2CCCCCC[C@H]21)c1ccccc1: 1.8
- C[C@H](C[C@H](O)[C@H]1CC[C@H]2CCCCCC[C@H]21)c1ccccc1: 2.1